**Computed enthalpies of isomers (gas phase, 298.15 K)**

C8H17N3O (±0.9 kJ/mol)

isomer: ΔH relative to the lowest isomer listed (kJ/mol)
C1CNCN[C@@H]2OCNC[C@H]2C1: 12.1
C1CNCN[C@@H]2OCNC[C@@H]2C1: 0.0

C11H8FN3 (±3 kJ/mol)

N#CCc1cc(-c2ccc(F)cc2)[nH]n1: 0.0
N#Cc1ccc(-c2cc(CF)[nH]n2)cc1: 5.1
C=CC#Cn1nc2ccc(CF)cc2n1: 306.9
Fc1cc(/C=C/c2ccnnc2)ccn1: 93.8
N#CCc1cc(-c2ccc(F)cc2)n[nH]1: 2.8

C5H12NPS (±0.8 kJ/mol)

CS/C=N/CP(C)C: 0.0
CS/C=N\CP(C)C: 7.7

C12H14FN7O2S (±1.4 kJ/mol)

C=C(NC(=O)N[C@@H]1NCCCO1)N(/C=C/F)c1nnsc1C#N: 14.5
C=C(NC(=O)N[C@@H]1NCCCO1)N(/C=C\F)c1nnsc1C#N: 0.0

C8H7ClO2 (±2 kJ/mol)

COC(=O)c1ccc(Cl)cc1: 43.6
O=C(Cl)COc1ccccc1: 108.0
Cc1ccc(Cl)cc1C(=O)O: 0.0
O=C(CCl)Oc1ccccc1: 73.6
O=C(O)[C@@H](Cl)c1ccccc1: 27.8
O=C(O)Cc1cccc(Cl)c1: 9.7
CC(=O)Oc1ccc(Cl)cc1: 48.5
O=C(OCCl)c1ccccc1: 54.1

C7H11FO3S (±0.9 kJ/mol)

C=C(CO/C=C/CF)S(C)(=O)=O: 0.0
C=C(CO/C=C\CF)S(C)(=O)=O: 2.8

CH2FNO (±0.6 kJ/mol)

O/N=C\F: 0.0
O/N=C/F: 5.5

C12H13Br (±1 kJ/mol)

Br/C=C(/Cc1ccccc1)C1CC1: 2.8
Br/C=C(\Cc1ccccc1)C1CC1: 0.0